Calculated positions (Å) and forces (eV/Å, ±0.009), distorted molecules. Atoms in the order of the SMILES, hydrogens last

# COC[C@H]1CC[C@@H]1OC(F)(F)F

Energy above the relaxed shape: 1.815 eV

atom x y z Fx Fy Fz
C1 2.991 0.564 -0.192 3.523 0.986 0.194
O2 1.743 0.539 0.214 -5.116 0.698 1.164
C3 1.121 -0.764 0.293 1.019 0.935 2.705
C4 -0.389 -0.711 0.732 6.753 6.494 -0.928
C5 -0.632 0.182 2.001 -1.714 -1.585 -1.456
C6 -1.901 0.644 1.218 0.768 1.500 0.090
C7 -1.162 0.266 -0.113 -0.677 2.649 2.355
O8 -2.035 -0.216 -1.043 -2.342 -1.730 -2.207
C9 -1.602 -0.382 -2.258 2.231 -0.037 -3.822
F10 -1.138 0.782 -2.851 -0.284 -0.941 1.138
F11 -2.507 -0.825 -3.187 0.758 0.099 2.403
F12 -0.475 -1.263 -2.351 -2.130 1.303 0.471
H13 3.643 0.078 0.515 0.585 -0.670 0.449
H14 3.410 1.592 -0.227 -0.734 -0.336 -0.076
H15 3.162 0.129 -1.135 0.130 -0.698 -1.484
H16 1.324 -1.200 -0.614 -0.193 -1.379 -2.359
H17 1.773 -1.275 1.024 -0.637 -0.369 0.085
H18 -0.774 -1.599 0.719 -2.425 -5.136 0.296
H19 -0.782 -0.424 2.875 -0.133 0.186 0.568
H20 0.021 1.003 2.150 0.987 0.307 -0.045
H21 -2.714 -0.005 1.447 -0.721 -0.504 -0.184
H22 -2.194 1.698 1.344 -0.042 -0.461 -0.106
H23 -0.703 1.198 -0.547 0.397 -1.309 0.751

# CC(=O)OC/N=C/CC(=O)O

Energy above the relaxed shape: 1.031 eV

atom x y z Fx Fy Fz
C1 2.942 -1.292 -1.067 2.413 3.435 -6.846
C2 1.522 -1.099 -1.188 -1.628 -0.465 1.186
O3 0.816 -0.537 -1.983 0.588 -0.050 -0.037
O4 1.042 -1.735 -0.092 -1.205 -0.094 0.324
C5 -0.365 -1.641 0.081 -0.065 -0.139 0.085
N6 -0.699 -0.348 0.634 -0.002 0.019 -0.002
C7 -1.437 0.410 -0.068 0.001 0.009 0.024
C8 -1.847 1.778 0.372 -0.011 -0.025 -0.010
C9 -1.475 2.280 1.765 -0.022 0.041 0.020
O10 -1.896 3.338 2.148 0.022 -0.036 -0.009
O11 -0.675 1.521 2.509 -0.001 0.032 0.011
H12 3.367 -0.754 -2.172 -0.992 -1.422 2.908
H13 3.443 -0.688 -0.395 0.586 0.781 1.900
H14 3.313 -2.246 -1.195 0.331 -2.096 0.465
H15 -0.615 -2.413 0.803 -0.035 0.022 -0.010
H16 -0.867 -1.819 -0.873 0.011 0.004 0.024
H17 -1.793 0.093 -1.050 -0.006 -0.004 -0.019
H18 -2.929 1.874 0.278 0.006 0.003 0.008
H19 -1.439 2.498 -0.341 0.007 0.014 -0.006
H20 -0.477 0.691 2.020 0.002 -0.028 -0.015